A distorted molecule: computed positions (Å), relaxed positions (Å), forces (kcal/mol/Å, ±0.2) and work on the way back, half of force times distance (kcal/mol); atoms in the order of the SMILES, hydrogens last

# NC/C=C\C=C\CN

atom	x (Å)	y (Å)	z (Å)	x0 (Å)	y0 (Å)	z0 (Å)	Fx (kcal/mol/Å)	Fy (kcal/mol/Å)	Fz (kcal/mol/Å)	work (kcal/mol)
N1	-2.097	2.065	-2.402	-2.099	2.023	-2.396	-56.3	-20.3	-153.8	0.0
C2	-1.289	0.962	-2.256	-1.240	0.852	-2.198	27.9	-114.4	52.4	8.5
C3	0.132	1.306	-1.661	0.106	1.302	-1.732	-136.9	92.7	-280.0	11.5
C4	0.634	0.952	-0.624	0.751	0.901	-0.624	191.6	-33.1	187.0	12.1
C5	0.241	-0.028	0.273	0.282	-0.067	0.353	53.7	-74.3	154.5	8.7
C6	1.149	-0.456	1.511	0.988	-0.418	1.437	-209.8	17.7	-181.4	23.9
C7	0.736	-1.429	2.426	0.531	-1.428	2.445	-252.5	95.5	34.2	26.3
N8	1.356	-2.538	2.541	1.374	-2.622	2.542	-111.9	-198.1	-5.6	7.3
H9	-3.070	1.863	-2.803	-2.996	1.743	-2.768	51.8	-1.7	6.6	2.1
H10	-2.338	2.556	-1.676	-2.274	2.473	-1.507	-14.7	72.3	126.2	7.2
H11	-1.714	0.210	-1.433	-1.662	0.110	-1.515	11.6	21.9	-40.5	0.9
H12	-1.244	0.333	-3.257	-1.131	0.365	-3.170	5.3	33.5	45.9	2.8
H13	0.618	1.941	-2.440	0.576	2.048	-2.362	1.1	-4.6	27.4	0.8
H14	1.749	1.318	-0.397	1.725	1.332	-0.423	-54.8	-12.6	-11.0	0.7
H15	-0.728	-0.523	0.177	-0.691	-0.522	0.204	9.2	-0.4	4.2	0.2
H16	1.947	0.045	1.598	1.967	0.025	1.596	143.5	83.7	13.7	0.6
H17	-0.490	-1.677	2.244	-0.484	-1.746	2.203	63.2	12.1	-8.9	0.0
H18	0.409	-1.033	3.431	0.492	-0.976	3.438	29.8	6.0	-9.9	1.4
H19	1.526	-3.077	1.753	1.485	-3.031	1.623	-17.7	-25.1	-50.1	3.0
H20	2.161	-2.338	2.739	2.303	-2.366	2.852	265.6	49.1	89.0	23.2

Sum of the work: 141.3 kcal/mol. Energy above the relaxed shape: 139.8 kcal/mol